A distorted molecule, calculated positions (Å) and forces (eV/Å, ±0.009). Atoms in the order of the SMILES, hydrogens last

CC(=O)CC(=O)/C=C/c1ccc(C)cc1

Energy above the relaxed shape: 0.37 eV

Positions:
C1 3.34 -2.09 -2.76
C2 2.47 -0.89 -2.61
O3 1.35 -0.84 -3.10
C4 3.03 0.25 -1.77
C5 2.99 -0.12 -0.29
O6 4.00 -0.50 0.24
C7 1.76 0.03 0.47
C8 0.56 0.37 -0.13
C9 -0.72 0.51 0.56
C10 -1.86 0.68 -0.18
C11 -3.12 0.80 0.41
C12 -3.25 0.66 1.79
C13 -4.58 0.76 2.46
C14 -2.07 0.47 2.55
C15 -0.85 0.37 1.95
H16 4.16 -1.80 -3.47
H17 3.76 -2.41 -1.83
H18 2.79 -2.91 -3.26
H19 2.44 1.17 -2.00
H20 4.07 0.41 -2.05
H21 1.84 -0.18 1.52
H22 0.54 0.53 -1.16
H23 -1.79 0.74 -1.32
H24 -3.98 0.96 -0.20
H25 -5.34 1.10 1.76
H26 -4.57 1.48 3.29
H27 -4.88 -0.16 2.87
H28 -2.20 0.41 3.66
H29 0.02 0.20 2.59

Forces:
C1 0.27 -0.33 -1.87
C2 -0.70 0.01 0.13
O3 0.34 0.18 0.12
C4 -0.82 0.76 -0.69
C5 -0.53 0.87 -0.72
O6 1.39 -0.72 0.77
C7 -2.20 0.57 -1.32
C8 1.40 -0.56 2.56
C9 1.08 -0.70 0.28
C10 -0.99 0.54 -2.34
C11 0.90 -0.44 0.71
C12 0.38 0.37 -0.25
C13 0.13 1.69 0.14
C14 -1.91 -0.03 1.38
C15 1.38 0.05 0.46
H16 -0.38 -0.21 0.74
H17 0.37 -0.10 0.54
H18 0.12 0.43 0.43
H19 0.53 -0.87 0.32
H20 0.00 -0.02 0.21
H21 0.06 -0.10 0.41
H22 -0.03 0.20 -1.52
H23 -0.02 -0.03 1.61
H24 -0.62 0.08 -0.40
H25 -0.08 -0.09 -0.09
H26 0.16 -0.32 -0.41
H27 -0.40 -1.31 0.46
H28 0.45 -0.04 -1.17
H29 -0.28 0.13 -0.46